Distorted molecules, calculated forces (nN, ±0.014) and positions (pm). Atoms in the order of the SMILES, hydrogens last

**CC(=O)Oc1cccc(/C=C\c2ccccc2)c1**

Energy above the relaxed shape: 132 zJ

C1: force (1.927, -1.734, -0.897); at (-325.7, 58.8, -248.4)
C2: force (-0.308, -0.013, 4.906); at (-236.2, 82.1, -130.9)
O3: force (0.597, 1.881, -5.042); at (-245.4, 29.2, -18.5)
O4: force (-0.486, -1.670, 0.543); at (-144.4, 182.0, -158.8)
C5: force (-0.467, -0.528, -0.388); at (-52.0, 208.7, -56.2)
C6: force (-1.313, 0.802, -0.176); at (-66.8, 326.8, 11.9)
C7: force (0.597, -0.342, -0.194); at (25.9, 358.6, 110.1)
C8: force (-0.750, -3.746, -4.000); at (130.8, 274.6, 138.6)
C9: force (-3.563, 3.578, 2.105); at (148.2, 150.0, 62.5)
C10: force (4.802, 0.690, 1.248); at (253.1, 61.7, 96.3)
C11: force (-2.519, -1.931, -0.116); at (263.1, -71.3, 94.8)
C12: force (2.712, 4.095, 1.222); at (149.5, -171.9, 70.8)
C13: force (-2.142, -3.541, -2.294); at (187.5, -287.6, 8.8)
C14: force (-0.244, 2.449, 1.714); at (87.8, -383.8, -21.8)
C15: force (0.786, -0.301, -0.292); at (-45.0, -362.6, 19.3)
C16: force (3.148, 4.393, 1.039); at (-80.7, -248.3, 86.2)
C17: force (-0.510, -6.484, -2.164); at (18.5, -145.7, 111.1)
C18: force (-0.530, 1.814, -0.967); at (51.1, 118.2, -30.3)
H19: force (-0.119, -0.019, 0.235); at (-407.5, -6.8, -222.1)
H20: force (-1.162, 0.846, 0.723); at (-261.1, 6.3, -323.9)
H21: force (-0.020, 0.473, -0.136); at (-360.9, 151.2, -291.0)
H22: force (1.027, -0.793, 0.064); at (-152.1, 393.5, -9.3)
H23: force (-0.241, 1.028, 0.828); at (18.8, 452.0, 159.6)
H24: force (1.792, 0.828, 1.989); at (202.9, 296.4, 209.9)
H25: force (-1.301, -1.032, -0.526); at (346.0, 116.5, 128.1)
H26: force (-0.022, -0.019, 0.076); at (359.3, -115.5, 116.8)
H27: force (-0.109, 0.453, 0.666); at (287.1, -306.3, -30.9)
H28: force (0.498, -1.514, -0.892); at (112.6, -471.9, -73.5)
H29: force (-0.226, -0.913, -0.438); at (-122.6, -433.6, 1.1)
H30: force (-1.070, -0.667, -0.051); at (-178.3, -221.7, 120.2)
H31: force (-0.862, 2.937, 1.518); at (-6.0, -61.5, 164.5)
H32: force (0.079, -1.022, -0.304); at (58.8, 32.5, -92.9)

**O=C(O)CCSCC(F)F**

Energy above the relaxed shape: 153 zJ

O1: force (-5.704, -1.891, -0.245); at (-168.9, -169.4, -229.9)
C2: force (5.229, 1.889, 0.643); at (-61.6, -125.7, -220.5)
O3: force (-1.017, -6.276, -5.726); at (42.4, -165.6, -291.0)
C4: force (-2.521, 7.234, 2.905); at (-8.2, -21.6, -132.8)
C5: force (2.853, -3.415, 1.108); at (-120.0, 27.8, -29.9)
S6: force (0.413, 0.307, -0.348); at (-81.1, 176.2, 64.5)
C7: force (-0.591, -2.421, 0.803); at (78.2, 140.3, 140.8)
C8: force (5.102, 2.969, -1.050); at (62.8, 32.2, 252.5)
F9: force (-1.556, -1.791, -1.388); at (46.4, -89.1, 205.2)
F10: force (-1.559, 0.807, 0.214); at (189.8, 23.0, 313.2)
H11: force (2.561, 4.144, 3.077); at (1.6, -243.7, -352.8)
H12: force (-0.189, -3.072, 0.775); at (15.5, 76.8, -190.3)
H13: force (0.062, -0.501, -0.287); at (81.6, -49.5, -79.1)
H14: force (-1.621, 0.421, -1.154); at (-208.2, 53.5, -81.4)
H15: force (0.278, 1.507, -0.884); at (-144.4, -58.7, 37.8)
H16: force (-0.435, 0.352, 0.801); at (119.3, 232.6, 178.9)
H17: force (-0.274, -0.318, -0.518); at (155.1, 104.7, 72.7)
H18: force (-1.030, 0.058, 1.272); at (-10.6, 57.8, 324.5)